# Acidities, computed (gas phase, 298.15 K, ±2 kJ/mol)

## CC(=O)c1ccc(C(F)(F)F)nc1

ion formed: atom; deprotonation enthalpy (kJ/mol)
[CH2-]C(=O)c1ccc(C(F)(F)F)nc1: C; 1464

## CNC(=O)NCNC(C)=O

CNC(=O)NC[N-]C(C)=O: N; 1461
CNC(=O)[N-]CNC(C)=O: N; 1476
C[N-]C(=O)NCNC(C)=O: N; 1482
[CH2-]C(=O)NCNC(=O)NC: C; 1541